**Enthalpies of isomers, calculated (gas phase, 298.15 K)**

C10H20OSi (±0.01 eV)

isomer: ΔH relative to the lowest isomer listed (eV)
- C[Si](C)(C)[C@H]1CC[C@@H]([C@@H]2CO2)C1: 0.000
- C[Si](C)(C)[C@H]1CC[C@H]([C@H]2CO2)C1: 0.002
- C[Si](C)(C)[C@H]1CC[C@@H]([C@H]2CO2)C1: 0.004
- C[Si](C)(C)[C@H]1CC[C@H]([C@@H]2CO2)C1: 0.009

C12H18N4O3S2 (±0.04 eV)

- CS(=O)(=O)[C@]1(NC(=O)c2ccc(NN)cn2)CCCSC1: 0.000
- CC(=O)N[C@]1(C#N)CCC[C@@H]2S[C@](N)(O/C=N\O)SC[C@H]21: 0.741
- O=S(=O)(N[C@H]1CN[C@H]1CCO)[C@H]1CSc2nnccc2C1: 1.595

C8H10OS (±0.009 eV)

- C=C[C@H](S)O/C=C\C#CC: 0.000
- C=C[C@H](S)O/C=C/C#CC: 0.041

C8H12F2O (±0.009 eV)

- CC[C@H]1CC[C@H](C(F)F)C1=O: 0.000
- CC[C@H]1CC[C@@H](C(F)F)C1=O: 0.015

C4H7NO3S (±0.008 eV)

- O=C[C@H]1SC[C@]1(O)NO: 0.000
- O=C[C@H]1SC[C@@]1(O)NO: 0.022

C8H15BrOS (±0.009 eV)

- C[S@](=O)CC[C@H](Br)C1CCC1: 0.000
- C[S@](=O)CC[C@@H](Br)C1CCC1: 0.020

C8H10N2O3 (±0.01 eV)

- CC(=O)NC/C(=N/O)c1ccco1: 0.000
- CC(=O)NC/C(=N\O)c1ccco1: 0.018

C6H8O (±0.014 eV)

- C=CC/C=C/C=O: 0.000
- C=C/C=C/C=C/O: 0.089
- CC=C=CC(C)=O: 0.097
- CCC=C=CC=O: 0.369
- C#CC[C@H](C)C=O: 0.589
- CCCC#CC=O: 0.611
- C=C(O)CC#CC: 0.677
- C=C/C=C/[C@H]1CO1: 0.886
- C=CC[C@H]1CC1=O: 0.951
- C=CCC=C=CO: 1.123
- C1=C[C@H]([C@H]2CO2)C1: 1.444
- C=CC1=C[C@H]1CO: 1.741